## Conformers, computed (isolated molecules, atoms numbered as in the SMILES, hydrogens last, ±0.4 kJ/mol)

### CCO[C@@H](C(=O)NC=O)[C@](C)(COC(F)(F)F)c1cscn1

conformer: shape | relative energy (kJ/mol)
- 1: C1-C2-O3-C4 179°; C2-O3-C4-C5 68°; O3-C4-C5-O6 32°; C4-C5-N7-C8 -174°; C5-N7-C8-O9 175° | 0.0
- 2: C1-C2-O3-C4 -71°; C2-O3-C4-C5 109°; O3-C4-C5-O6 -170°; C4-C5-N7-C8 179°; C5-N7-C8-O9 -179° | 3.2
- 3: C1-C2-O3-C4 81°; C2-O3-C4-C5 90°; O3-C4-C5-O6 -164°; C4-C5-N7-C8 178°; C5-N7-C8-O9 0°; hydrogen bond N7-H···O3 2.09 Å | 21.4
- 4: C1-C2-O3-C4 178°; C2-O3-C4-C5 65°; O3-C4-C5-O6 41°; C4-C5-N7-C8 -174°; C5-N7-C8-O9 178° | 23.0
- 5: C1-C2-O3-C4 -177°; C2-O3-C4-C5 88°; O3-C4-C5-O6 -167°; C4-C5-N7-C8 178°; C5-N7-C8-O9 8° | 24.2

### NC(=O)[C@@H]1COC(=O)[C@@H]1CCO

- 1: H13-N1-C2-O3 -173°; N1-C2-C4-C5 28°; C7-C9-C10-C11 165°; C9-C10-C11-O12 50°; C10-C11-O12-H23 48°; hydrogen bond O12-H···O3 1.96 Å | 0.0
- 2: H13-N1-C2-O3 -1°; N1-C2-C4-C5 35°; C7-C9-C10-C11 173°; C9-C10-C11-O12 -56°; C10-C11-O12-H23 -71° | 10.9
- 3: H13-N1-C2-O3 -180°; N1-C2-C4-C5 38°; C7-C9-C10-C11 69°; C9-C10-C11-O12 -84°; C10-C11-O12-H23 54°; hydrogen bond O12-H···O8 1.89 Å | 12.2
- 4: H13-N1-C2-O3 0°; N1-C2-C4-C5 36°; C7-C9-C10-C11 75°; C9-C10-C11-O12 61°; C10-C11-O12-H23 -173° | 13.7
- 5: H13-N1-C2-O3 159°; N1-C2-C4-C5 165°; C7-C9-C10-C11 112°; C9-C10-C11-O12 62°; C10-C11-O12-H23 -170°; hydrogen bond N1-H···O12 2.08 Å | 14.2

### NC(=O)[C@@H]1COC(=O)[C@H]1CCO

- 1: H13-N1-C2-O3 5°; N1-C2-C4-C5 -157°; C7-C9-C10-C11 70°; C9-C10-C11-O12 79°; C10-C11-O12-H23 179°; hydrogen bond N1-H···O12 2.06 Å | 0.0
- 2: H13-N1-C2-O3 0°; N1-C2-C4-C5 134°; C7-C9-C10-C11 -101°; C9-C10-C11-O12 -64°; C10-C11-O12-H23 171°; hydrogen bond N1-H···O12 2.05 Å | 7.6
- 3: H13-N1-C2-O3 -2°; N1-C2-C4-C5 -120°; C7-C9-C10-C11 74°; C9-C10-C11-O12 -45°; C10-C11-O12-H23 -50° | 8.8
- 4: H13-N1-C2-O3 -180°; N1-C2-C4-C5 -129°; C7-C9-C10-C11 -90°; C9-C10-C11-O12 49°; C10-C11-O12-H23 26°; hydrogen bond O12-H···O8 1.96 Å | 14.4

### CC[C@@]12CCCCC[C@H]1COS2

conformer: shape; relative energy (kJ/mol)
- 1: C1-C2-C3-C4 59°; 0.0
- 2: C1-C2-C3-C4 57°; 6.9
- 3: C1-C2-C3-C4 67°; 12.0
- 4: C1-C2-C3-C4 179°; 17.6
- 5: C1-C2-C3-C4 -44°; 25.9

### NS(=O)(=O)c1cccc(NCC2CCCCC2)c1

conformer: shape | relative energy (kJ/mol)
- 1: H19-N1-S2-O3 137°; N1-S2-C5-C6 96°; C8-C9-N10-C11 -160°; C9-N10-C11-C12 63°; N10-C11-C12-C13 -178°; C11 on C12 equatorial | 0.0
- 2: H19-N1-S2-O3 -124°; N1-S2-C5-C6 98°; C8-C9-N10-C11 166°; C9-N10-C11-C12 -176°; N10-C11-C12-C13 -62°; C11 on C12 equatorial | 1.8
- 3: H19-N1-S2-O3 -133°; N1-S2-C5-C6 81°; C8-C9-N10-C11 17°; C9-N10-C11-C12 173°; N10-C11-C12-C13 -175°; C11 on C12 equatorial | 2.3
- 4: H19-N1-S2-O3 10°; N1-S2-C5-C6 92°; C8-C9-N10-C11 166°; C9-N10-C11-C12 -170°; N10-C11-C12-C13 -170°; C11 on C12 equatorial | 2.5
- 5: H19-N1-S2-O3 -8°; N1-S2-C5-C6 -92°; C8-C9-N10-C11 166°; C9-N10-C11-C12 -178°; N10-C11-C12-C13 -173°; C11 on C12 equatorial | 2.8

### O/C=N/CC(F)(F)F

- 1: H9-O1-C2-N3 -1°; C2-N3-C4-C5 -118°; N3-C4-C5-F6 -59° | 0.0
- 2: H9-O1-C2-N3 0°; C2-N3-C4-C5 -180°; N3-C4-C5-F6 60° | 6.9
- 3: H9-O1-C2-N3 179°; C2-N3-C4-C5 117°; N3-C4-C5-F6 59° | 21.1
- 4: H9-O1-C2-N3 -180°; C2-N3-C4-C5 -180°; N3-C4-C5-F6 -61° | 29.1